# Computed bonds broken and formed (gas phase, 298.15 K, bond dissociation enthalpies in kcal/mol, machine-learned potential, ±0.5 kcal/mol)

O=[N+]([O-])CCC(CCl)C1CC1 + Cl -> O=[N+]([O-])CCC(Cl)CCl + C1CC1: ΔH 9.9 kcal/mol
  broken: C-C in O=[N+]([O-])CCC(CCl)C1CC1 98.1, Cl-H in Cl 103.0
  formed: C-Cl in O=[N+]([O-])CCC(Cl)CCl 82.5, C-H in C1CC1 108.7

OCCCC(CF)Cc1ccccc1 + [H][H] -> FCCCc1ccccc1 + CCCO: ΔH -8.8 kcal/mol
  broken: C-C in OCCCC(CF)Cc1ccccc1 89.0, H-H in [H][H] 104.1
  formed: C-H in FCCCc1ccccc1 100.4, C-H in CCCO 101.5

SCCC(CCl)C1CC1 + Br -> ClCC(Br)C1CC1 + CCS: ΔH 4.1 kcal/mol
  broken: C-C in SCCC(CCl)C1CC1 84.7, Br-H in Br 87.2
  formed: C-Br in ClCC(Br)C1CC1 67.2, C-H in CCS 100.6

C#CC(CN)CN + OO -> C#CC(O)CN + NCO: ΔH -55.4 kcal/mol
  broken: C-C in C#CC(CN)CN 72.2, O-O in OO 50.1
  formed: C-O in C#CC(O)CN 85.3, C-O in NCO 92.4

C#CCC(C)CN + ClCl -> C#CCC(C)Cl + NCCl: ΔH -27.5 kcal/mol
  broken: C-C in C#CCC(C)CN 82.3, Cl-Cl in ClCl 57.8
  formed: C-Cl in C#CCC(C)Cl 85.7, C-Cl in NCCl 81.9